**Bond dissociation enthalpy by substituent (calculated, isolated molecules, 298.15 K, from a machine-learned potential, ±0.5 kcal/mol)**

| substituent | molecule | product | bond dissociation enthalpy (kcal/mol) |
| --- | --- | --- | --- |
| H | CC(=O)NN1CCNCC1 | CC(=O)NN1[CH]CNCC1 + [H] | 94.6 |
| acetamido | CC(=O)NN1CCN(NC(C)=O)CC1 | CC(=O)NN1[CH]CN(NC(C)=O)CC1 + [H] | 94.6 |
| hydroxy | CC(=O)NN1CCN(O)CC1 | CC(=O)NN1[CH]CN(O)CC1 + [H] | 94.8 |
| bromo | CC(=O)NN1CCN(Br)CC1 | CC(=O)NN1[CH]CN(Br)CC1 + [H] | 94.9 |
| methoxy | CON1CCN(NC(C)=O)CC1 | CON1C[CH]N(NC(C)=O)CC1 + [H] | 94.9 |
| vinyl | C=CN1CCN(NC(C)=O)CC1 | C=CN1C[CH]N(NC(C)=O)CC1 + [H] | 94.9 |
| fluoro | CC(=O)NN1CCN(F)CC1 | CC(=O)NN1[CH]CN(F)CC1 + [H] | 94.9 |
| acetoxy | CC(=O)NN1CCN(OC(C)=O)CC1 | CC(=O)NN1[CH]CN(OC(C)=O)CC1 + [H] | 94.9 |
| aminomethyl | CC(=O)NN1CCN(CN)CC1 | CC(=O)NN1[CH]CN(CN)CC1 + [H] | 94.9 |
| ethyl | CCN1CCN(NC(C)=O)CC1 | CCN1C[CH]N(NC(C)=O)CC1 + [H] | 95.0 |
| mercapto | CC(=O)NN1CCN(S)CC1 | CC(=O)NN1[CH]CN(S)CC1 + [H] | 95.0 |
| methylthio | CSN1CCN(NC(C)=O)CC1 | CSN1C[CH]N(NC(C)=O)CC1 + [H] | 95.0 |
| nitro | CC(=O)NN1CCN([N+](=O)[O-])CC1 | CC(=O)NN1[CH]CN([N+](=O)[O-])CC1 + [H] | 95.0 |
| hydroxymethyl | CC(=O)NN1CCN(CO)CC1 | CC(=O)NN1[CH]CN(CO)CC1 + [H] | 95.0 |
| cyclopropyl | CC(=O)NN1CCN(C2CC2)CC1 | CC(=O)NN1[CH]CN(C2CC2)CC1 + [H] | 95.0 |
| methyl | CC(=O)NN1CCN(C)CC1 | CC(=O)NN1[CH]CN(C)CC1 + [H] | 95.0 |
| benzyl | CC(=O)NN1CCN(Cc2ccccc2)CC1 | CC(=O)NN1[CH]CN(Cc2ccccc2)CC1 + [H] | 95.1 |
| tert-butyl | CC(=O)NN1CCN(C(C)(C)C)CC1 | CC(=O)NN1[CH]CN(C(C)(C)C)CC1 + [H] | 95.1 |
| amino | CC(=O)NN1CCN(N)CC1 | CC(=O)NN1[CH]CN(N)CC1 + [H] | 95.1 |
| ethynyl | C#CN1CCN(NC(C)=O)CC1 | C#CN1C[CH]N(NC(C)=O)CC1 + [H] | 95.1 |
| cyano | CC(=O)NN1CCN(C#N)CC1 | CC(=O)NN1[CH]CN(C#N)CC1 + [H] | 95.2 |
| dimethylamino | CC(=O)NN1CCN(N(C)C)CC1 | CC(=O)NN1[CH]CN(N(C)C)CC1 + [H] | 95.2 |
| carboxy | CC(=O)NN1CCN(C(=O)O)CC1 | CC(=O)NN1[CH]CN(C(=O)O)CC1 + [H] | 95.2 |
| phenyl | CC(=O)NN1CCN(c2ccccc2)CC1 | CC(=O)NN1[CH]CN(c2ccccc2)CC1 + [H] | 95.2 |
| trifluoromethyl | CC(=O)NN1CCN(C(F)(F)F)CC1 | CC(=O)NN1[CH]CN(C(F)(F)F)CC1 + [H] | 95.2 |
| isopropyl | CC(=O)NN1CCN(C(C)C)CC1 | CC(=O)NN1[CH]CN(C(C)C)CC1 + [H] | 95.3 |
| methoxycarbonyl | COC(=O)N1CCN(NC(C)=O)CC1 | COC(=O)N1C[CH]N(NC(C)=O)CC1 + [H] | 95.3 |
| methylsulfonyl | CC(=O)NN1CCN(S(C)(=O)=O)CC1 | CC(=O)NN1[CH]CN(S(C)(=O)=O)CC1 + [H] | 95.5 |
| formyl | CC(=O)NN1CCN(C=O)CC1 | CC(=O)NN1[CH]CN(C=O)CC1 + [H] | 95.5 |
| carbamoyl | CC(=O)NN1CCN(C(N)=O)CC1 | CC(=O)NN1[CH]CN(C(N)=O)CC1 + [H] | 95.5 |
| chloro | CC(=O)NN1CCN(Cl)CC1 | CC(=O)NN1[CH]CN(Cl)CC1 + [H] | 95.5 |
| acetyl | CC(=O)NN1CCN(C(C)=O)CC1 | CC(=O)NN1[CH]CN(C(C)=O)CC1 + [H] | 96.8 |

| substituent | molecule | product | bond dissociation enthalpy (kcal/mol) |
| --- | --- | --- | --- |
| trifluoromethoxy | CC(=O)OCC(CC=O)OC(F)(F)F | [CH2]C(COC(C)=O)OC(F)(F)F + [CH]=O | 82.9 |
| phenoxy | CC(=O)OCC(CC=O)Oc1ccccc1 | [CH2]C(COC(C)=O)Oc1ccccc1 + [CH]=O | 83.8 |
| 2-thienyl | CC(=O)OCC(CC=O)c1cccs1 | [CH2]C(COC(C)=O)c1cccs1 + [CH]=O | 84.1 |
| H | CC(=O)OCCCC=O | [CH2]CCOC(C)=O + [CH]=O | 84.4 |
| dihydroxyboryl | CC(=O)OCC(CC=O)B(O)O | [CH2]C(COC(C)=O)B(O)O + [CH]=O | 84.4 |
| methoxy | COC(CC=O)COC(C)=O | [CH2]C(COC(C)=O)OC + [CH]=O | 84.6 |
| acetyl | CC(=O)OCC(CC=O)C(C)=O | [CH2]C(COC(C)=O)C(C)=O + [CH]=O | 85.3 |

| substituent | molecule | product | bond dissociation enthalpy (kcal/mol) |
| --- | --- | --- | --- |
| tert-butyl | CC(C)(C)N1CCC(C#N)C1 | CC(C)(C)N1C[CH]C(C#N)C1 + [H] | 98.6 |
| H | N#CC1CCNC1 | N#CC1[CH]CNC1 + [H] | 98.6 |
| isopropyl | CC(C)N1CCC(C#N)C1 | CC(C)N1C[CH]C(C#N)C1 + [H] | 98.6 |
| ethynyl | C#CN1CCC(C#N)C1 | C#CN1C[CH]C(C#N)C1 + [H] | 98.8 |
| ethyl | CCN1CCC(C#N)C1 | CCN1C[CH]C(C#N)C1 + [H] | 98.8 |
| dimethylamino | CN(C)N1CCC(C#N)C1 | CN(C)N1C[CH]C(C#N)C1 + [H] | 98.9 |
| hydroxymethyl | N#CC1CCN(CO)C1 | N#CC1[CH]CN(CO)C1 + [H] | 98.9 |
| cyclopropyl | N#CC1CCN(C2CC2)C1 | N#CC1[CH]CN(C2CC2)C1 + [H] | 98.9 |
| vinyl | C=CN1CCC(C#N)C1 | C=CN1C[CH]C(C#N)C1 + [H] | 98.9 |
| aminomethyl | N#CC1CCN(CN)C1 | N#CC1[CH]CN(CN)C1 + [H] | 99.0 |
| methyl | CN1CCC(C#N)C1 | CN1C[CH]C(C#N)C1 + [H] | 99.0 |
| amino | N#CC1CCN(N)C1 | N#CC1[CH]CN(N)C1 + [H] | 99.0 |
| benzyl | N#CC1CCN(Cc2ccccc2)C1 | N#CC1[CH]CN(Cc2ccccc2)C1 + [H] | 99.0 |
| mercapto | N#CC1CCN(S)C1 | N#CC1[CH]CN(S)C1 + [H] | 99.0 |
| methoxy | CON1CCC(C#N)C1 | CON1C[CH]C(C#N)C1 + [H] | 99.3 |
| hydroxy | N#CC1CCN(O)C1 | N#CC1[CH]CN(O)C1 + [H] | 99.3 |
| bromo | N#CC1CCN(Br)C1 | N#CC1[CH]CN(Br)C1 + [H] | 99.4 |
| fluoro | N#CC1CCN(F)C1 | N#CC1[CH]CN(F)C1 + [H] | 99.4 |
| chloro | N#CC1CCN(Cl)C1 | N#CC1[CH]CN(Cl)C1 + [H] | 99.4 |
| cyano | N#CC1CCN(C#N)C1 | N#CC1[CH]CN(C#N)C1 + [H] | 99.4 |
| phenyl | N#CC1CCN(c2ccccc2)C1 | N#CC1[CH]CN(c2ccccc2)C1 + [H] | 99.4 |
| acetoxy | CC(=O)ON1CCC(C#N)C1 | CC(=O)ON1C[CH]C(C#N)C1 + [H] | 99.5 |
| trifluoromethyl | N#CC1CCN(C(F)(F)F)C1 | N#CC1[CH]CN(C(F)(F)F)C1 + [H] | 99.5 |
| methylthio | CSN1CCC(C#N)C1 | CSN1C[CH]C(C#N)C1 + [H] | 99.8 |
| nitro | N#CC1CCN([N+](=O)[O-])C1 | N#CC1[CH]CN([N+](=O)[O-])C1 + [H] | 99.9 |
| formyl | N#CC1CCN(C=O)C1 | N#CC1[CH]CN(C=O)C1 + [H] | 99.9 |
| acetamido | CC(=O)NN1CCC(C#N)C1 | CC(=O)NN1C[CH]C(C#N)C1 + [H] | 100.3 |
| methoxycarbonyl | COC(=O)N1CCC(C#N)C1 | COC(=O)N1C[CH]C(C#N)C1 + [H] | 100.3 |
| carboxy | N#CC1CCN(C(=O)O)C1 | N#CC1[CH]CN(C(=O)O)C1 + [H] | 100.4 |
| acetyl | CC(=O)N1CCC(C#N)C1 | CC(=O)N1C[CH]C(C#N)C1 + [H] | 100.4 |
| carbamoyl | N#CC1CCN(C(N)=O)C1 | N#CC1[CH]CN(C(N)=O)C1 + [H] | 100.8 |
| methylsulfonyl | CS(=O)(=O)N1CCC(C#N)C1 | CS(=O)(=O)N1C[CH]C(C#N)C1 + [H] | 100.9 |